Computed geometry and vibrations (isolated molecules, Å, at the energy minimum):

**CC(C)[C@@]1(S)CCC[C@H]1S(C)(=O)=O, C9H18O2S2**

Harmonic vibrations (cm^-1): 40, 99, 119, 126, 141, 178, 197, 211, 218, 227, 241, 249, 260, 277, 321, 331, 352, 380, 440, 461, 507, 517, 546, 663, 681, 744, 765, 791, 850, 886, 913, 917, 932, 939, 967, 970, 978, 985, 1051, 1074, 1091, 1111, 1144, 1167, 1181, 1192, 1220, 1241, 1245, 1275, 1295, 1320, 1338, 1347, 1351, 1358, 1364, 1390, 1408, 1426, 1459, 1466, 1488, 1491, 1496, 1502, 1514, 1517, 1520, 2706, 3035, 3042, 3062, 3064, 3065, 3067, 3082, 3095, 3107, 3112, 3116, 3124, 3127, 3132, 3136, 3164, 3190
Zero-point energy: 165.7 kcal/mol
Entropy at 298.15 K (vibrations below 60 cm^-1 counted as 60): 499.7 J/(mol K)
Rotational constants (GHz): 0.909, 0.557, 0.460

31
CC(C)[C@@]1(S)CCC[C@H]1S(C)(=O)=O C9H18O2S2
C -0.214 -2.571 -0.810
C 0.688 -1.347 -0.930
C 2.119 -1.776 -1.242
C 0.613 -0.429 0.302
S 0.997 -1.456 1.792
C 1.571 0.767 0.235
C 1.019 1.823 1.208
C -0.412 1.374 1.567
C -0.762 0.247 0.583
S -1.565 0.925 -0.879
C -3.032 1.687 -0.238
O -0.732 1.958 -1.434
O -2.015 -0.150 -1.717
H -1.245 -2.298 -0.596
H 0.144 -3.246 -0.030
H -0.210 -3.123 -1.750
H 0.333 -0.748 -1.771
H 2.548 -2.346 -0.419
H 2.119 -2.408 -2.129
H 2.765 -0.923 -1.442
H 1.526 -0.470 2.525
H 2.592 0.469 0.464
H 1.548 1.155 -0.784
H 1.629 1.904 2.107
H 1.010 2.801 0.733
H -1.120 2.198 1.538
H -0.451 0.958 2.572
H -1.484 -0.464 0.982
H -3.578 0.966 0.364
H -2.795 2.583 0.324
H -3.607 1.939 -1.126

**N#C[C@@H](C=O)CC(=O)O, C5H5NO3**

Harmonic vibrations (cm^-1): 50, 71, 103, 128, 176, 274, 282, 411, 476, 508, 543, 628, 637, 676, 844, 898, 924, 1024, 1041, 1135, 1179, 1222, 1259, 1318, 1343, 1410, 1442, 1463, 1793, 1819, 2295, 2983, 3057, 3081, 3139, 3770
Zero-point energy: 62.0 kcal/mol
Entropy at 298.15 K (vibrations below 60 cm^-1 counted as 60): 396.9 J/(mol K)
Rotational constants (GHz): 2.825, 1.070, 0.908

14
N#C[C@@H](C=O)CC(=O)O C5H5NO3
N 1.174 -1.498 -2.816
C 0.627 -1.145 -1.861
C -0.040 -0.721 -0.630
C 0.398 -1.645 0.508
O 0.872 -1.228 1.529
C 0.231 0.739 -0.299
C -0.713 1.209 0.775
O -1.718 0.636 1.107
O -0.318 2.378 1.300
H -1.114 -0.876 -0.758
H 0.248 -2.720 0.327
H 0.076 1.365 -1.178
H 1.255 0.884 0.034
H -0.978 2.623 1.961

**CC(C)(C)CC[C@@H](Cl)Oc1ccccc1, C13H19ClO**

Harmonic vibrations (cm^-1): 19, 32, 48, 69, 115, 134, 156, 191, 231, 237, 254, 278, 280, 327, 336, 352, 406, 418, 422, 444, 491, 508, 517, 620, 625, 702, 717, 765, 768, 786, 835, 837, 907, 941, 949, 954, 960, 962, 980, 999, 1016, 1025, 1039, 1050, 1086, 1102, 1108, 1143, 1171, 1197, 1201, 1233, 1260, 1276, 1290, 1299, 1329, 1330, 1351, 1360, 1393, 1402, 1404, 1413, 1431, 1480, 1487, 1492, 1493, 1493, 1499, 1515, 1516, 1525, 1532, 1640, 1651, 3010, 3022, 3025, 3029, 3065, 3069, 3077, 3098, 3099, 3100, 3104, 3106, 3111, 3124, 3186, 3194, 3205, 3213, 3224
Zero-point energy: 184.2 kcal/mol
Entropy at 298.15 K (vibrations below 60 cm^-1 counted as 60): 527.0 J/(mol K)
Rotational constants (GHz): 0.868, 0.253, 0.214

34
CC(C)(C)CC[C@@H](Cl)Oc1ccccc1 C13H19ClO
C 1.742 3.353 0.079
C 0.607 2.673 -0.684
C 0.910 2.735 -2.180
C -0.704 3.408 -0.415
C 0.491 1.193 -0.293
C 0.139 0.930 1.167
C 0.107 -0.549 1.467
Cl -0.185 -0.782 3.243
O -0.905 -1.128 0.720
C -0.882 -2.486 0.508
C -1.762 -2.943 -0.470
C -1.811 -4.294 -0.773
C -0.987 -5.196 -0.105
C -0.121 -4.730 0.874
C -0.060 -3.374 1.193
H 1.548 3.385 1.151
H 1.864 4.381 -0.264
H 2.687 2.831 -0.082
H 0.109 2.270 -2.758
H 1.840 2.214 -2.412
H 1.010 3.769 -2.512
H -1.539 2.911 -0.913
H -0.927 3.461 0.650
H -0.648 4.430 -0.792
H -0.265 0.724 -0.926
H 1.443 0.702 -0.526
H -0.840 1.337 1.417
H 0.868 1.385 1.836
H 1.063 -1.035 1.273
H -2.390 -2.226 -0.980
H -2.491 -4.643 -1.537
H -1.024 -6.249 -0.343
H 0.516 -5.422 1.407
H 0.595 -3.037 1.980

**CC(=O)COCOCC1CCC1, C9H16O3**

Harmonic vibrations (cm^-1): 10, 20, 34, 65, 99, 119, 154, 156, 180, 246, 254, 372, 393, 432, 464, 482, 521, 618, 669, 775, 801, 809, 877, 908, 923, 939, 968, 977, 992, 996, 1025, 1081, 1096, 1115, 1142, 1169, 1190, 1201, 1216, 1238, 1255, 1260, 1261, 1273, 1275, 1283, 1304, 1327, 1369, 1389, 1399, 1429, 1446, 1466, 1476, 1483, 1490, 1491, 1515, 1517, 1526, 1779, 2990, 3006, 3026, 3039, 3050, 3053, 3054, 3070, 3072, 3075, 3086, 3116, 3123, 3126, 3135, 3171
Zero-point energy: 152.9 kcal/mol
Entropy at 298.15 K (vibrations below 60 cm^-1 counted as 60): 487.6 J/(mol K)
Rotational constants (GHz): 1.531, 0.402, 0.357

28
CC(=O)COCOCC1CCC1 C9H16O3
C 0.226 1.362 -3.911
C 1.304 0.680 -3.120
O 2.478 0.946 -3.237
C 0.899 -0.408 -2.143
O -0.508 -0.482 -2.033
C -0.926 -1.583 -1.271
O -0.493 -1.534 0.050
C -1.107 -0.493 0.801
C -0.512 -0.495 2.179
C -0.902 0.655 3.134
C 0.557 0.662 3.643
C 0.962 -0.065 2.342
H -0.456 1.877 -3.235
H -0.369 0.622 -4.444
H 0.680 2.064 -4.603
H 1.309 -1.355 -2.512
H 1.368 -0.200 -1.180
H -0.517 -2.507 -1.684
H -2.017 -1.576 -1.332
H -0.931 0.473 0.318
H -2.191 -0.662 0.838
H -0.679 -1.463 2.654
H -1.700 0.478 3.851
H -1.124 1.563 2.571
H 0.673 0.014 4.509
H 1.017 1.624 3.855
H 1.238 0.647 1.562
H 1.718 -0.843 2.397

**CS(=O)(=O)[C@@H](O)C(=O)OCN, C4H9NO5S**

Harmonic vibrations (cm^-1): 29, 49, 80, 100, 150, 169, 194, 214, 250, 307, 339, 349, 398, 408, 470, 484, 510, 535, 627, 743, 789, 813, 828, 887, 935, 966, 974, 985, 1138, 1179, 1210, 1220, 1260, 1282, 1333, 1351, 1382, 1393, 1422, 1454, 1460, 1465, 1517, 1684, 1783, 3068, 3094, 3103, 3168, 3169, 3197, 3545, 3637, 3681
Zero-point energy: 95.5 kcal/mol
Entropy at 298.15 K (vibrations below 60 cm^-1 counted as 60): 460.6 J/(mol K)
Rotational constants (GHz): 1.603, 0.683, 0.551

20
CS(=O)(=O)[C@@H](O)C(=O)OCN C4H9NO5S
C -1.506 -1.465 -2.485
S -1.113 -0.881 -0.868
O -0.914 -2.009 -0.007
O -2.047 0.147 -0.512
C 0.507 -0.073 -1.134
O 0.499 0.634 -2.325
C 0.726 0.876 0.035
O 0.736 2.070 -0.141
O 0.859 0.251 1.184
C 0.891 1.125 2.376
N 0.893 0.353 3.551
H -2.458 -1.980 -2.371
H -0.736 -2.159 -2.808
H -1.593 -0.622 -3.160
H 1.247 -0.873 -1.146
H 0.427 1.568 -2.072
H 0.010 1.756 2.320
H 1.789 1.731 2.301
H 0.068 -0.222 3.631
H 1.714 -0.228 3.632